Bonds broken and formed, computed (isolated molecules, 298.15 K, bond dissociation enthalpies in kJ/mol, machine-learned potential, ±2 kJ/mol):

Sc1ccc(Cl)nc1 + Br -> Clc1ccc(Br)cn1 + S: ΔH 12 kJ/mol
  broken: C-S in Sc1ccc(Cl)nc1 370, Br-H in Br 365
  formed: C-Br in Clc1ccc(Br)cn1 343, S-H in S 380